Reaction enthalpies from bond strengths (calculated, gas phase, 298.15 K, bond dissociation enthalpies in kcal/mol, from a machine-learned potential, ±0.5 kcal/mol):

COC(O)CC1CCC1 + CCl (chloromethane) -> COC (dimethyl ether) + OC(Cl)CC1CCC1
Broken: O-C in COC(O)CC1CCC1 91.1, C-Cl in CCl (chloromethane) 83.6
Formed: O-C in COC (dimethyl ether) 83.5, C-Cl in OC(Cl)CC1CCC1 84.9
ΔH = 174.7 - 168.4 = 6.3 kcal/mol

O=C(O)C1C2CC21 + Br (hydrogen bromide) -> BrC1C2CC12 + O=CO (formic acid)
Broken: C-C in O=C(O)C1C2CC21 94.2, Br-H in Br (hydrogen bromide) 87.2
Formed: C-Br in BrC1C2CC12 72.6, C-H in O=CO (formic acid) 98.4
ΔH = 181.4 - 171.0 = 10.4 kcal/mol